Reaction enthalpies from bond strengths (computed, isolated molecules, 298.15 K, bond dissociation enthalpies in kJ/mol, from a machine-learned potential, ±2 kJ/mol):

CC(=O)NC(=O)NCl + Cl → O=C(CCl)NC(=O)NCl + [H][H]: ΔH 79.7 kJ/mol
  broken: C-H in CC(=O)NC(=O)NCl 411.0, Cl-H in Cl 431.1
  formed: C-Cl in O=C(CCl)NC(=O)NCl 327.0, H-H in [H][H] 435.4

CC(=O)NCCC(C)S + N → CC(=O)NN + CCC(C)S: ΔH 103.0 kJ/mol
  broken: N-C in CC(=O)NCCC(C)S 399.9, N-H in N 448.6
  formed: N-N in CC(=O)NN 321.1, C-H in CCC(C)S 424.4